Calculated positions (Å) and forces (eV/Å, ±0.009), one bond to hydrogen stretched or pressed. Atoms in the order of the SMILES, hydrogens last

molecule,bond,relaxed length (Å),length (Å),"force on H, away from its neighbour (eV/Å)",energy above the relaxed shape (eV)
NCCOC(=O)CCN,C7–H17,1.090,1.003,3.695,0.147
C=C[C@@H](O)OC/C=C/C#CC,C8–H20,1.083,1.300,-4.127,0.548

NCCOC(=O)CCN:

atom,x (Å),y (Å),z (Å),Fx (eV/Å),Fy (eV/Å),Fz (eV/Å)
N1,-0.203,-2.613,-2.311,0.010,0.012,0.027
C2,-1.433,-1.984,-1.844,0.000,-0.003,0.009
C3,-1.161,-0.558,-1.447,0.004,-0.019,-0.006
O4,-0.260,-0.607,-0.325,0.019,0.025,0.024
C5,0.124,0.588,0.151,0.026,0.045,-0.059
O6,-0.262,1.636,-0.304,-0.008,-0.009,-0.008
C7,1.081,0.437,1.303,1.520,1.940,-2.456
C8,1.480,1.775,1.895,0.063,0.072,-0.071
N9,0.321,2.415,2.511,-0.015,-0.007,0.016
H10,-0.384,-3.556,-2.622,-0.004,-0.013,-0.003
H11,0.454,-2.678,-1.544,-0.007,0.004,-0.017
H12,-2.149,-1.971,-2.665,-0.010,0.002,-0.005
H13,-1.904,-2.501,-0.999,0.005,0.005,-0.014
H14,-0.685,-0.009,-2.258,-0.001,-0.002,0.002
H15,-2.071,-0.040,-1.150,-0.006,0.005,0.002
H16,1.953,-0.109,0.938,0.013,0.056,-0.041
H17,0.642,-0.135,2.000,-1.610,-2.102,2.577
H18,2.226,1.600,2.669,-0.006,-0.006,0.010
H19,1.950,2.383,1.115,0.002,0.007,0.019
H20,0.611,3.221,3.047,0.001,-0.011,-0.005
H21,-0.293,2.752,1.781,0.003,0.000,-0.004

C=C[C@@H](O)OC/C=C/C#CC:

atom,x (Å),y (Å),z (Å),Fx (eV/Å),Fy (eV/Å),Fz (eV/Å)
C1,1.483,-2.018,-2.258,0.058,-0.003,0.015
C2,0.172,-1.831,-2.379,-0.049,-0.005,-0.010
C3,-0.785,-1.754,-1.229,-0.020,0.012,0.025
O4,-1.852,-2.660,-1.393,0.002,-0.019,-0.010
O5,-0.088,-1.992,-0.038,-0.038,-0.044,0.015
C6,-0.809,-1.584,1.111,0.007,-0.030,-0.013
C7,-0.626,-0.132,1.431,0.168,-0.112,-0.229
C8,0.213,0.680,0.779,2.032,-1.159,-2.726
C9,0.380,2.059,1.101,0.063,-0.228,-0.156
C10,0.541,3.231,1.350,0.019,0.072,0.002
C11,0.729,4.645,1.655,-0.050,-0.008,0.011
H12,1.943,-2.112,-1.286,-0.003,-0.007,-0.001
H13,2.115,-2.082,-3.131,0.001,0.003,-0.009
H14,-0.292,-1.737,-3.353,0.001,0.003,-0.001
H15,-1.267,-0.772,-1.193,0.013,-0.008,0.000
H16,-1.463,-3.532,-1.517,-0.006,0.017,0.004
H17,-0.441,-2.192,1.938,0.001,0.001,-0.004
H18,-1.871,-1.815,0.989,0.003,-0.004,-0.004
H19,-1.218,0.255,2.254,0.022,0.036,-0.017
H20,0.925,0.206,-0.200,-2.263,1.491,3.112
H21,-0.230,5.163,1.683,0.024,-0.009,0.000
H22,1.351,5.123,0.901,0.010,0.002,-0.009
H23,1.209,4.771,2.623,0.006,0.000,0.005